## Electron affinities of radicals, computed (gas phase, 298.15 K, from a machine-learned potential, ±0.5 kcal/mol)

radical: anion | electron affinity (kcal/mol)
- [NH]c1cc(CF)n[nH]1: [NH-]c1cc(CF)n[nH]1 | 42.6
- NC1=CC(CF)=N[N]1: Nc1cc(CF)n[n-]1 | 57.2